Electron affinities of radicals (computed, gas phase, 298.15 K, ±2 kJ/mol)

radical: anion | electron affinity (kJ/mol)
[CH2]C(=O)OCCc1cccc(C(C)C)c1: [CH2-]C(=O)OCCc1cccc(C(C)C)c1 | 192.7
[CH2]C(=O)OCCc1cccc(C2CC2)c1: [CH2-]C(=O)OCCc1cccc(C2CC2)c1 | 180.4
[CH2]C(=O)OCCc1cccc(C=O)c1: [CH2-]C(=O)OCCc1cccc(C=O)c1 | 206.5
[CH2]C(=O)OCCc1cccc(Cl)c1: [CH2-]C(=O)OCCc1cccc(Cl)c1 | 195.3
[CH2]C(=O)OCCc1cccc(N)c1: [CH2-]C(=O)OCCc1cccc(N)c1 | 181.8
CC(=O)OCCc1cccc([NH])c1: CC(=O)OCCc1cccc([NH-])c1 | 170.3
[CH2]C(=O)OCCc1cccc(O)c1: [CH2-]C(=O)OCCc1cccc(O)c1 | 202.7
CC(=O)OCCc1cccc([O])c1: CC(=O)OCCc1cccc([O-])c1 | 231.6